Calculated reaction thermochemistry (gas phase, 298.15 K, machine-learned potential, ±3 kJ/mol)

| reaction | type | ΔH (kJ/mol) |
| --- | --- | --- |
| CC(=O)Nc1nc(C#N)c[nH]1 + ClCl (chlorine) = CC(=O)Nc1nc(C#N)c(Cl)[nH]1 + Cl (hydrogen chloride) | chlorination of the aromatic ring | -102.3 |
| CC(C)(C)c1cnc(C=O)nc1 + [H][H] (hydrogen) = CC(C)(C)c1cnc(CO)nc1 | hydrogenation of the C=O bond | -93.6 |